**Conformers, computed (gas phase, atoms numbered as in the SMILES, hydrogens last, from a machine-learned potential, ±0.4 kJ/mol)**

C/C(=C\CC#N)B(O)O

conformer: shape | ΔE (kJ/mol)
1: C2-C3-C4-C5 64°; C1-C2-B7-O8 -5°; C2-B7-O8-H16 -1°; C2-B7-O9-H17 179° | 0.0
2: C2-C3-C4-C5 68°; C1-C2-B7-O8 22°; C2-B7-O8-H16 -180°; C2-B7-O9-H17 6° | 2.0
3: C2-C3-C4-C5 176°; C1-C2-B7-O8 -180°; C2-B7-O8-H16 180°; C2-B7-O9-H17 180° | 9.5
4: C2-C3-C4-C5 79°; C1-C2-B7-O8 179°; C2-B7-O8-H16 179°; C2-B7-O9-H17 -180° | 10.0

C/C(=C/CC#N)C1CCC1

1: C2-C3-C4-C5 66°; C1-C2-C7-C8 -35° | 0.0
2: C2-C3-C4-C5 122°; C1-C2-C7-C8 -73° | 1.8
3: C2-C3-C4-C5 113°; C1-C2-C7-C8 10° | 8.8
4: C2-C3-C4-C5 120°; C1-C2-C7-C8 -7° | 9.9
5: C2-C3-C4-C5 -128°; C1-C2-C7-C8 13° | 9.9

C/C(=C\CC#N)C1CCC1

1: C2-C3-C4-C5 121°; C1-C2-C7-C8 -61° | 0.0
2: C2-C3-C4-C5 -82°; C1-C2-C7-C8 -60° | 1.1
3: C2-C3-C4-C5 118°; C1-C2-C7-C8 178° | 7.0
4: C2-C3-C4-C5 -111°; C1-C2-C7-C8 52° | 8.0